Bond dissociation enthalpy by substituent, computed (isolated molecules, 298.15 K, ±0.5 kcal/mol)

| substituent | molecule | product | bond dissociation enthalpy (kcal/mol) |
| --- | --- | --- | --- |
| isopropyl | CCc1cccnc1C(C)C | CCc1cc[c]nc1C(C)C + [H] | 106.7 |
| vinyl | C=Cc1ncccc1CC | C=Cc1n[c]ccc1CC + [H] | 106.7 |
| ethyl | CCc1cccnc1CC | CCc1cc[c]nc1CC + [H] | 107.1 |
| phenyl | CCc1cccnc1-c1ccccc1 | CCc1cc[c]nc1-c1ccccc1 + [H] | 107.2 |
| methyl | CCc1cccnc1C | CCc1cc[c]nc1C + [H] | 107.2 |
| benzyl | CCc1cccnc1Cc1ccccc1 | CCc1cc[c]nc1Cc1ccccc1 + [H] | 107.3 |
| aminomethyl | CCc1cccnc1CN | CCc1cc[c]nc1CN + [H] | 107.3 |
| methoxycarbonyl | CCc1cccnc1C(=O)OC | CCc1cc[c]nc1C(=O)OC + [H] | 107.4 |
| H | CCc1cccnc1 (3-ethylpyridine) | CCc1cc[c]nc1 + [H] | 107.4 |
| acetyl | CCc1cccnc1C(C)=O | CCc1cc[c]nc1C(C)=O + [H] | 107.5 |
| ethynyl | C#Cc1ncccc1CC | C#Cc1n[c]ccc1CC + [H] | 107.5 |
| acetamido | CCc1cccnc1NC(C)=O | CCc1cc[c]nc1NC(C)=O + [H] | 107.8 |
| formyl | CCc1cccnc1C=O | CCc1cc[c]nc1C=O + [H] | 107.9 |
| mercapto | CCc1cccnc1S | CCc1cc[c]nc1S + [H] | 108.0 |
| cyano | CCc1cccnc1C#N | CCc1cc[c]nc1C#N + [H] | 108.4 |
| chloro | CCc1cccnc1Cl | CCc1cc[c]nc1Cl + [H] | 108.5 |
| bromo | CCc1cccnc1Br | CCc1cc[c]nc1Br + [H] | 108.5 |
| hydroxymethyl | CCc1cccnc1CO | CCc1cc[c]nc1CO + [H] | 108.5 |
| hydroxy | CCc1cccnc1O | CCc1cc[c]nc1O + [H] | 108.8 |
| fluoro | CCc1cccnc1F | CCc1cc[c]nc1F + [H] | 109.0 |